**Conformers (computed, isolated molecules, atoms numbered as in the SMILES, hydrogens last, from a machine-learned potential, ±0.4 kJ/mol)**

Cc1ncc(C(=O)O[C@H]2CC[C@H]2C=O)o1:

| conformer | shape | relative energy (kJ/mol) |
| --- | --- | --- |
| 1 | C4-C5-C6-O7 -179°; C5-C6-O8-C9 -178°; C6-O8-C9-C10 -175°; C11-C12-C13-O14 -2° | 0.00 |
| 2 | C4-C5-C6-O7 2°; C5-C6-O8-C9 -179°; C6-O8-C9-C10 -175°; C11-C12-C13-O14 -2° | 0.69 |
| 3 | C4-C5-C6-O7 179°; C5-C6-O8-C9 -179°; C6-O8-C9-C10 -177°; C11-C12-C13-O14 16° | 4.57 |
| 4 | C4-C5-C6-O7 1°; C5-C6-O8-C9 -179°; C6-O8-C9-C10 -176°; C11-C12-C13-O14 16° | 5.08 |

Cc1ncc(C(=O)c2c[nH]c(C[C@H]3CC[C@H]4CCCS[C@H]43)n2)cn1:

| conformer | shape | relative energy (kJ/mol) |
| --- | --- | --- |
| 1 | C4-C5-C6-O7 -164°; C5-C6-C8-C9 -177°; N10-C11-C12-C13 -117°; C11-C12-C13-C14 60°; C15 on C16 axial; C13 on C21 equatorial | 0.00 |
| 2 | C4-C5-C6-O7 19°; C5-C6-C8-C9 -174°; N10-C11-C12-C13 -85°; C11-C12-C13-C14 -48° | 6.41 |
| 3 | C4-C5-C6-O7 159°; C5-C6-C8-C9 173°; N10-C11-C12-C13 91°; C11-C12-C13-C14 -178° | 9.25 |
| 4 | C4-C5-C6-O7 -18°; C5-C6-C8-C9 -179°; N10-C11-C12-C13 143°; C11-C12-C13-C14 -176° | 10.39 |
| 5 | C4-C5-C6-O7 -154°; C5-C6-C8-C9 -161°; N10-C11-C12-C13 72°; C11-C12-C13-C14 -65°; C15 on C16 axial; C13 on C21 equatorial | 11.29 |

Cc1ncc(C(=O)c2c[nH]c(C[C@H]3CC[C@@H]4CCCS[C@H]43)n2)cn1:

| conformer | shape | relative energy (kJ/mol) |
| --- | --- | --- |
| 1 | C4-C5-C6-O7 -160°; C5-C6-C8-C9 -177°; N10-C11-C12-C13 -89°; C11-C12-C13-C14 -55°; C15 on C16 equatorial; C13 on C21 equatorial | 0.00 |
| 2 | C4-C5-C6-O7 -162°; C5-C6-C8-C9 -174°; N10-C11-C12-C13 -88°; C11-C12-C13-C14 -56°; C15 on C16 equatorial; C13 on C21 equatorial | 0.00 |
| 3 | C4-C5-C6-O7 -14°; C5-C6-C8-C9 176°; N10-C11-C12-C13 -89°; C11-C12-C13-C14 -56°; C15 on C16 equatorial; C13 on C21 equatorial | 0.11 |
| 4 | C4-C5-C6-O7 157°; C5-C6-C8-C9 175°; N10-C11-C12-C13 -88°; C11-C12-C13-C14 -55°; C15 on C16 equatorial; C13 on C21 equatorial | 0.15 |
| 5 | C4-C5-C6-O7 -21°; C5-C6-C8-C9 173°; N10-C11-C12-C13 -89°; C11-C12-C13-C14 -56°; C15 on C16 equatorial; C13 on C21 equatorial | 0.18 |

Cc1ncc(C(F)(F)F)cc1S(N)(=O)=O:

| conformer | shape | relative energy (kJ/mol) |
| --- | --- | --- |
| 1 | C4-C5-C6-F7 -93°; C10-C11-S12-N13 116°; C11-S12-N13-H21 131° | 0.00 |
| 2 | C4-C5-C6-F7 -88°; C10-C11-S12-N13 -1°; C11-S12-N13-H21 116° | 3.55 |
| 3 | C4-C5-C6-F7 -18°; C10-C11-S12-N13 -117°; C11-S12-N13-H21 66° | 4.03 |